## Conformers (calculated, isolated molecules, atoms numbered as in the SMILES, hydrogens last, ±0.1 kcal/mol)

### FC(F)(F)O[C@]1(F)Sc2c(noc2Cl)[C@@]1(F)C(F)(F)F

conformer	shape	ΔE (kcal/mol)
1	F1-C2-O5-C6 43°; C2-O5-C6-F7 49°; C10-C15-C17-F18 169°	0.00
2	F1-C2-O5-C6 91°; C2-O5-C6-F7 76°; C10-C15-C17-F18 -58°	1.21
3	F1-C2-O5-C6 80°; C2-O5-C6-F7 -28°; C10-C15-C17-F18 -178°	2.99
4	F1-C2-O5-C6 -154°; C2-O5-C6-F7 -174°; C10-C15-C17-F18 -72°	4.21

### FC(F)(F)O[C@]1(/N=C\c2ncc3scnc3n2)CN1

conformer	shape	ΔE (kcal/mol)
1	F1-C2-O5-C6 -86°; C2-O5-C6-N7 -89°; O5-C6-N7-C8 -34°; N7-C8-C9-N10 136°	0.00
2	F1-C2-O5-C6 155°; C2-O5-C6-N7 -88°; O5-C6-N7-C8 -32°; N7-C8-C9-N10 -47°	0.19
3	F1-C2-O5-C6 -31°; C2-O5-C6-N7 -61°; O5-C6-N7-C8 -47°; N7-C8-C9-N10 148°	0.94
4	F1-C2-O5-C6 155°; C2-O5-C6-N7 59°; O5-C6-N7-C8 169°; N7-C8-C9-N10 174°; hydrogen bond N19-H···N17 2.04 Å	3.61

### FC(F)(F)OC1(NCc2cccc(Cl)c2)CCCCC1

conformer	shape	ΔE (kcal/mol)
1	F1-C2-O5-C6 -164°; C2-O5-C6-N7 74°; O5-C6-N7-C8 52°; C6-N7-C8-C9 97°; N7-C8-C9-C10 -137°; O5 on C6 equatorial; N7 on C6 axial	0.00
2	F1-C2-O5-C6 46°; C2-O5-C6-N7 -66°; O5-C6-N7-C8 -51°; C6-N7-C8-C9 171°; N7-C8-C9-C10 -105°; O5 on C6 axial; N7 on C6 equatorial	0.54
3	F1-C2-O5-C6 -169°; C2-O5-C6-N7 -153°; O5-C6-N7-C8 -58°; C6-N7-C8-C9 176°; N7-C8-C9-C10 -130°; O5 on C6 equatorial; N7 on C6 axial	1.61
4	F1-C2-O5-C6 173°; C2-O5-C6-N7 48°; O5-C6-N7-C8 -85°; C6-N7-C8-C9 177°; N7-C8-C9-C10 53°; O5 on C6 axial; N7 on C6 equatorial	2.95

### FC(F)(F)O[C@]1(O[C@H]2CCCC[C@@H](Br)S2)CO[C@H](Br)C1

conformer	shape	ΔE (kcal/mol)
1	F1-C2-O5-C6 157°; C2-O5-C6-O7 53°; O5-C6-O7-C8 -164°; C6-O7-C8-C9 155°	0.00
2	F1-C2-O5-C6 -90°; C2-O5-C6-O7 -79°; O5-C6-O7-C8 -58°; C6-O7-C8-C9 132°	0.25
3	F1-C2-O5-C6 -29°; C2-O5-C6-O7 79°; O5-C6-O7-C8 59°; C6-O7-C8-C9 131°	1.87
4	F1-C2-O5-C6 -157°; C2-O5-C6-O7 -51°; O5-C6-O7-C8 -159°; C6-O7-C8-C9 153°	2.23
5	F1-C2-O5-C6 159°; C2-O5-C6-O7 -78°; O5-C6-O7-C8 -61°; C6-O7-C8-C9 141°	2.27